## Tautomers, calculated (isolated molecules, 298.15 K, ±0.016 to 0.04 eV)

{"tautomer_a": "CNC1CCC(SCC(=C(O)OC)N(C)Cc2nnon2)C1", "tautomer_b": "CNC1CCC(SCC(C(=O)OC)N(C)Cc2nnon2)C1", "delta_h_a_to_b_ev": -0.910, "delta_g_a_to_b_ev": -0.818}
{"tautomer_a": "CC(=O)C1C=c2ccccc2=N1", "tautomer_b": "CC(=O)c1cc2ccccc2[nH]1", "delta_h_a_to_b_ev": -1.461, "delta_g_a_to_b_ev": -1.465}
{"tautomer_a": "C=C(O)c1cc2ccccc2[nH]1", "tautomer_b": "CC(=O)c1cc2ccccc2[nH]1", "delta_h_a_to_b_ev": -0.633, "delta_g_a_to_b_ev": -0.661}
{"tautomer_a": "C=C(O)C1C=c2ccccc2=N1", "tautomer_b": "CC(=O)c1cc2ccccc2[nH]1", "delta_h_a_to_b_ev": -2.013, "delta_g_a_to_b_ev": -2.035}
{"tautomer_a": "CC(O)=C1C=c2ccccc2=N1", "tautomer_b": "CC(=O)c1cc2ccccc2[nH]1", "delta_h_a_to_b_ev": -0.992, "delta_g_a_to_b_ev": -1.023}
{"tautomer_a": "O=NOCC=C(O)O", "tautomer_b": "O=NOCCC(=O)O", "delta_h_a_to_b_ev": -1.074, "delta_g_a_to_b_ev": -1.049}
{"tautomer_a": "CC(C)C=C(O)OCC#N", "tautomer_b": "CC(C)CC(=O)OCC#N", "delta_h_a_to_b_ev": -1.133, "delta_g_a_to_b_ev": -1.120}
{"tautomer_a": "Fc1cc(C2CC2)n[nH]1", "tautomer_b": "Fc1cc(C2CC2)[nH]n1", "delta_h_a_to_b_ev": -0.129, "delta_g_a_to_b_ev": -0.132}
{"tautomer_a": "CN1CCC(=C(O)O)C=C1O", "tautomer_b": "CN1CCC(C(=O)O)CC1=O", "delta_h_a_to_b_ev": -1.930, "delta_g_a_to_b_ev": -1.928}
{"tautomer_a": "CN1CCC(=C(O)O)CC1=O", "tautomer_b": "CN1CCC(C(=O)O)CC1=O", "delta_h_a_to_b_ev": -1.070, "delta_g_a_to_b_ev": -1.042}
{"tautomer_a": "CN1CCC(C(=O)O)C=C1O", "tautomer_b": "CN1CCC(C(=O)O)CC1=O", "delta_h_a_to_b_ev": -0.953, "delta_g_a_to_b_ev": -0.978}
{"tautomer_a": "COC(=O)C=C(O)OC", "tautomer_b": "COC(=O)CC(=O)OC", "delta_h_a_to_b_ev": -0.376, "delta_g_a_to_b_ev": -0.429}
{"tautomer_a": "C=C(O)NCC=COS(=O)(=O)O", "tautomer_b": "CC(=O)NCC=COS(=O)(=O)O", "delta_h_a_to_b_ev": -1.345, "delta_g_a_to_b_ev": -1.377}
{"tautomer_a": "CC(O)=NCC=COS(=O)(=O)O", "tautomer_b": "CC(=O)NCC=COS(=O)(=O)O", "delta_h_a_to_b_ev": -0.955, "delta_g_a_to_b_ev": -0.886}
{"tautomer_a": "C#Cc1c(C=O)cccc1NC(=C)O", "tautomer_b": "C#Cc1c(C=O)cccc1NC(C)=O", "delta_h_a_to_b_ev": -1.060, "delta_g_a_to_b_ev": -1.087}
{"tautomer_a": "C#Cc1c(C=O)cccc1N=C(C)O", "tautomer_b": "C#Cc1c(C=O)cccc1NC(C)=O", "delta_h_a_to_b_ev": -0.474, "delta_g_a_to_b_ev": -0.493}
{"tautomer_a": "COc1cc(N=C(C)O)on1", "tautomer_b": "COc1cc(NC(C)=O)on1", "delta_h_a_to_b_ev": -0.339, "delta_g_a_to_b_ev": -0.373}
{"tautomer_a": "COc1cc(=NC(C)=O)o[nH]1", "tautomer_b": "COc1cc(NC(C)=O)on1", "delta_h_a_to_b_ev": -0.842, "delta_g_a_to_b_ev": -0.862}
{"tautomer_a": "COC1=NOC(=NC(C)=O)C1", "tautomer_b": "COc1cc(NC(C)=O)on1", "delta_h_a_to_b_ev": -0.520, "delta_g_a_to_b_ev": -0.544}
{"tautomer_a": "C=C(O)N=C1CC(OC)=NO1", "tautomer_b": "COc1cc(NC(C)=O)on1", "delta_h_a_to_b_ev": -1.320, "delta_g_a_to_b_ev": -1.360}
{"tautomer_a": "OC=C1CN(O)CCO1", "tautomer_b": "O=CC1CN(O)CCO1", "delta_h_a_to_b_ev": -0.220, "delta_g_a_to_b_ev": -0.243}
{"tautomer_a": "CN(C)C1=C(O)OC(N)C1", "tautomer_b": "CN(C)C1CC(N)OC1=O", "delta_h_a_to_b_ev": -0.983, "delta_g_a_to_b_ev": -0.936}